Bond strengths, calculated (gas phase, 298.15 K, some bonds left out, from a machine-learned potential, ±0.5 kcal/mol):

CC(=O)ONC(=O)NCC#N:

| bond | radicals formed | bond dissociation enthalpy (kcal/mol) |
| --- | --- | --- |
| C-C | [CH2]NC(=O)NOC(C)=O + [C]#N | 110.6 |
| N-H | CC(=O)ONC(=O)[N]CC#N + hydrogen atom ([H]) | 107.1 |
| C-H | [CH2]C(=O)ONC(=O)NCC#N + hydrogen atom ([H]) | 100.2 |
| C-C | methyl radical ([CH3]) + N#CCNC(=O)NO[C]=O | 96.7 |
| C-N | CC(=O)ON[C]=O + N#CC[NH] | 95.6 |
| N-H | CC(=O)O[N]C(=O)NCC#N + hydrogen atom ([H]) | 93.4 |
| C-H | CC(=O)ONC(=O)N[CH]C#N + hydrogen atom ([H]) | 85.1 |
| C-N | CC(=O)ONC([NH])=O + [CH2]C#N | 83.6 |
| C-N | CC(=O)O[NH] + N#CCN[C]=O | 80.5 |
| C-O | acetyl radical (C[C]=O) + N#CCNC(=O)N[O] | 66.5 |
| N-O | CC([O])=O + N#CCNC([NH])=O | 58.4 |

CCCN(C)C(C)=O:

| bond | radicals formed | bond dissociation enthalpy (kcal/mol) |
| --- | --- | --- |
| C-H | [CH2]CCN(C)C(C)=O + hydrogen atom ([H]) | 101.3 |
| C-H | [CH2]C(=O)N(C)CCC + hydrogen atom ([H]) | 98.9 |
| C-H | C[CH]CN(C)C(C)=O + hydrogen atom ([H]) | 98.8 |
| C-H | CC[CH]N(C)C(C)=O + hydrogen atom ([H]) | 92.9 |
| C-H | [CH2]N(CCC)C(C)=O + hydrogen atom ([H]) | 91.4 |
| C-C | methyl radical ([CH3]) + [CH2]CN(C)C(C)=O | 90.4 |
| C-N | CCC[N]C + acetyl radical (C[C]=O) | 90.0 |
| C-N | [CH2]CC + C[N]C(C)=O | 89.6 |
| C-N | CCC[N]C(C)=O + methyl radical ([CH3]) | 88.3 |
| C-C | CCCN(C)[C]=O + methyl radical ([CH3]) | 85.7 |
| C-C | ethyl radical ([CH2]C) + [CH2]N(C)C(C)=O | 80.7 |

N#CC(F)CC(F)F:

| bond | radicals formed | bond dissociation enthalpy (kcal/mol) |
| --- | --- | --- |
| C-F | N#CC(F)C[CH]F + fluorine atom ([F]) | 120.3 |
| C-C | [C]#N + F[CH]CC(F)F | 114.1 |
| C-H | N#CC(F)[CH]C(F)F + hydrogen atom ([H]) | 105.0 |
| C-H | N#CC(F)C[C](F)F + hydrogen atom ([H]) | 102.5 |
| C-F | N#C[CH]CC(F)F + fluorine atom ([F]) | 100.5 |
| C-C | [CH2]C(F)C#N + F[CH]F | 96.0 |
| C-H | N#C[C](F)CC(F)F + hydrogen atom ([H]) | 92.3 |
| C-C | N#C[CH]F + [CH2]C(F)F | 85.4 |

CC(C)c1ncc(N)cn1:

| bond | radicals formed | bond dissociation enthalpy (kcal/mol) |
| --- | --- | --- |
| C-H | CC(C)c1n[c]c(N)cn1 + hydrogen atom ([H]) | 105.1 |
| C-N | CC(C)c1nc[c]cn1 + amino radical ([NH2]) | 104.6 |
| C-H | [CH2]C(C)c1ncc(N)cn1 + hydrogen atom ([H]) | 102.4 |
| C-C | isopropyl radical (C[CH]C) + Nc1cn[c]nc1 | 100.9 |
| N-H | CC(C)c1ncc([NH])cn1 + hydrogen atom ([H]) | 91.1 |
| C-H | C[C](C)c1ncc(N)cn1 + hydrogen atom ([H]) | 85.2 |
| C-C | methyl radical ([CH3]) + C[CH]c1ncc(N)cn1 | 76.9 |

CC(=O)OC1C=CC(CCl)C=C1:

| bond | radicals formed | bond dissociation enthalpy (kcal/mol) |
| --- | --- | --- |
| C-H | CC(=O)OC1[C]=CC(CCl)C=C1 + hydrogen atom ([H]) | 111.4 |
| C-H | CC(=O)OC1C=[C]C(CCl)C=C1 + hydrogen atom ([H]) | 110.1 |
| C-O | acetyl radical (C[C]=O) + [O]C1C=CC(CCl)C=C1 | 100.6 |
| C-H | [CH2]C(=O)OC1C=CC(CCl)C=C1 + hydrogen atom ([H]) | 98.6 |
| C-H | CC(=O)OC1C=CC([CH]Cl)C=C1 + hydrogen atom ([H]) | 98.1 |
| C-C | methyl radical ([CH3]) + O=[C]OC1C=CC(CCl)C=C1 | 93.7 |
| C-Cl | [CH2]C1C=CC(OC(C)=O)C=C1 + chlorine atom ([Cl]) | 85.5 |
| C-H | CC(=O)O[C]1C=CC(CCl)C=C1 + hydrogen atom ([H]) | 77.6 |
| C-H | CC(=O)OC1C=C[C](CCl)C=C1 + hydrogen atom ([H]) | 75.2 |
| C-O | CC([O])=O + ClCC1C=C[CH]C=C1 | 64.9 |
| C-C | CC(=O)OC1C=C[CH]C=C1 + [CH2]Cl | 64.2 |

ClCOCC1CC1:

| bond | radicals formed | bond dissociation enthalpy (kcal/mol) |
| --- | --- | --- |
| C-H | ClCOCC1[CH]C1 + hydrogen atom ([H]) | 109.4 |
| C-H | ClCOC[C]1CC1 + hydrogen atom ([H]) | 107.7 |
| C-C | [CH2]OCCl + [CH]1CC1 | 98.0 |
| C-H | Cl[CH]OCC1CC1 + hydrogen atom ([H]) | 96.3 |
| C-H | ClCO[CH]C1CC1 + hydrogen atom ([H]) | 95.9 |
| C-O | [CH2]Cl + [O]CC1CC1 | 86.3 |
| C-O | [O]CCl + [CH2]C1CC1 | 83.8 |
| C-Cl | chlorine atom ([Cl]) + [CH2]OCC1CC1 | 83.8 |

CC(C)(C)C(N)Cc1ccccc1:

| bond | radicals formed | bond dissociation enthalpy (kcal/mol) |
| --- | --- | --- |
| C-H | CC(C)(C)C(N)Cc1cc[c]cc1 + hydrogen atom ([H]) | 112.9 |
| C-H | CC(C)(C)C(N)Cc1[c]cccc1 + hydrogen atom ([H]) | 112.4 |
| C-H | CC(C)(C)C(N)Cc1c[c]ccc1 + hydrogen atom ([H]) | 112.4 |
| C-C | [CH2]C(N)C(C)(C)C + phenyl radical ([c]1ccccc1) | 103.4 |
| C-H | [CH2]C(C)(C)C(N)Cc1ccccc1 + hydrogen atom ([H]) | 101.8 |
| N-H | CC(C)(C)C([NH])Cc1ccccc1 + hydrogen atom ([H]) | 99.9 |
| C-H | CC(C)(C)[C](N)Cc1ccccc1 + hydrogen atom ([H]) | 91.4 |
| C-H | CC(C)(C)C(N)[CH]c1ccccc1 + hydrogen atom ([H]) | 88.6 |
| C-N | CC(C)(C)[CH]Cc1ccccc1 + amino radical ([NH2]) | 86.7 |
| C-C | methyl radical ([CH3]) + C[C](C)C(N)Cc1ccccc1 | 85.8 |
| C-C | tert-butyl radical (C[C](C)C) + N[CH]Cc1ccccc1 | 78.8 |
| C-C | CC(C)(C)[CH]N + benzyl radical ([CH2]c1ccccc1) | 70.9 |

COC(NF)C(=O)O:

| bond | radicals formed | bond dissociation enthalpy (kcal/mol) |
| --- | --- | --- |
| O-H | COC(NF)C([O])=O + hydrogen atom ([H]) | 110.6 |
| C-O | COC([C]=O)NF + hydroxyl radical ([OH]) | 109.3 |
| C-H | [CH2]OC(NF)C(=O)O + hydrogen atom ([H]) | 96.9 |
| N-H | COC([N]F)C(=O)O + hydrogen atom ([H]) | 91.0 |
| C-O | methyl radical ([CH3]) + [O]C(NF)C(=O)O | 85.4 |
| C-O | methoxy radical (C[O]) + O=C(O)[CH]NF | 72.2 |
| F-N | COC([NH])C(=O)O + fluorine atom ([F]) | 66.9 |
| C-N | CO[CH]C(=O)O + [NH]F | 65.4 |